# Computed enthalpies of homolysis (isolated molecules, 298.15 K, some bonds left out)

## NC(O)(F)CCl (±0.018 eV)

bond: radicals formed | enthalpy of homolysis (eV)
- O-H: NC([O])(F)CCl + [H] (hydrogen atom) | 4.669
- N-H: [NH]C(O)(F)CCl + [H] (hydrogen atom) | 4.635
- C-O: N[C](F)CCl + [OH] (hydroxyl radical) | 4.438
- C-H: NC(O)(F)[CH]Cl + [H] (hydrogen atom) | 4.335
- C-N: [NH2] (amino radical) + O[C](F)CCl | 4.181
- C-C: N[C](O)F + [CH2]Cl | 3.902
- C-Cl: [CH2]C(N)(O)F + [Cl] (chlorine atom) | 3.717

## FCOCc1nnon1 (±0.02 eV)

- C-F: [F] (fluorine atom) + [CH2]OCc1nnon1 | 5.026
- C-C: [CH2]OCF + [c]1nnon1 | 4.821
- C-H: F[CH]OCc1nnon1 + [H] (hydrogen atom) | 4.333
- C-O: [CH2]F + [O]Cc1nnon1 | 4.111
- C-H: FCO[CH]c1nnon1 + [H] (hydrogen atom) | 3.846
- C-O: [O]CF + [CH2]c1nnon1 | 3.093

## CC(=O)Nc1ccc(Cc2ccccc2)s1 (±0.03 eV)

- C-H: CC(=O)Nc1[c]cc(Cc2ccccc2)s1 + [H] (hydrogen atom) | 5.023
- C-H: CC(=O)Nc1c[c]c(Cc2ccccc2)s1 + [H] (hydrogen atom) | 5.001
- C-H: CC(=O)Nc1ccc(Cc2cc[c]cc2)s1 + [H] (hydrogen atom) | 4.893
- C-H: CC(=O)Nc1ccc(Cc2[c]cccc2)s1 + [H] (hydrogen atom) | 4.892
- C-H: CC(=O)Nc1ccc(Cc2c[c]ccc2)s1 + [H] (hydrogen atom) | 4.880
- C-N: CC([NH])=O + [c]1ccc(Cc2ccccc2)s1 | 4.859
- C-H: [CH2]C(=O)Nc1ccc(Cc2ccccc2)s1 + [H] (hydrogen atom) | 4.229
- C-C: CC(=O)Nc1cc[c]s1 + [CH2]c1ccccc1 (benzyl radical) | 4.144
- C-C: [CH3] (methyl radical) + O=[C]Nc1ccc(Cc2ccccc2)s1 | 3.886
- C-C: [CH2]c1ccc(NC(C)=O)s1 + [c]1ccccc1 (phenyl radical) | 3.773
- N-H: CC(=O)[N]c1ccc(Cc2ccccc2)s1 + [H] (hydrogen atom) | 3.654
- C-H: CC(=O)Nc1ccc([CH]c2ccccc2)s1 + [H] (hydrogen atom) | 3.447
- C-N: C[C]=O (acetyl radical) + [NH]c1ccc(Cc2ccccc2)s1 | 3.197

## C#CCl (chloroacetylene) (±0.016 eV)

- C-H: [C]#CCl + [H] (hydrogen atom) | 5.750
- C-Cl: [C]#C + [Cl] (chlorine atom) | 4.753

## CC(=O)ON1CCCC1 (±0.02 eV)

- C-H: [CH2]C(=O)ON1CCCC1 + [H] (hydrogen atom) | 4.267
- C-H: CC(=O)ON1C[CH]CC1 + [H] (hydrogen atom) | 4.237
- C-C: [CH3] (methyl radical) + O=[C]ON1CCCC1 | 3.957
- C-O: C[C]=O (acetyl radical) + [O]N1CCCC1 | 2.786
- N-O: CC([O])=O + C1CC[N]C1 | 2.211

## C=CC(=O)CN (±0.018 eV)

- C-H: [CH]=CC(=O)CN + [H] (hydrogen atom) | 4.778
- C-H: C=[C]C(=O)CN + [H] (hydrogen atom) | 4.684
- N-H: C=CC(=O)C[NH] + [H] (hydrogen atom) | 4.347
- C-C: [CH]=C (vinyl radical) + NC[C]=O | 4.105
- C-N: [CH2]C(=O)C=C + [NH2] (amino radical) | 3.500
- C-C: C=C[C]=O + [CH2]N | 3.331
- C-H: C=CC(=O)[CH]N + [H] (hydrogen atom) | 3.228

## CC(=O)CCC(=O)C=O (±0.02 eV)

- C-H: [CH2]C(=O)CCC(=O)C=O + [H] (hydrogen atom) | 4.186
- C-H: CC(=O)[CH]CC(=O)C=O + [H] (hydrogen atom) | 4.038
- C-H: CC(=O)C[CH]C(=O)C=O + [H] (hydrogen atom) | 3.999
- C-H: CC(=O)CCC(=O)[C]=O + [H] (hydrogen atom) | 3.851
- C-C: [CH3] (methyl radical) + O=[C]CCC(=O)C=O | 3.739
- C-C: [CH2]CC(C)=O + O=[C]C=O | 3.697
- C-C: C[C]=O (acetyl radical) + [CH2]CC(=O)C=O | 3.690
- C-C: [CH2]C(C)=O + [CH2]C(=O)C=O | 3.420
- C-C: CC(=O)CC[C]=O + [CH]=O (formyl radical) | 3.189

## OCC(B(O)O)C1(CCCOB(O)C2NCCS2)CCCCC1 (±0.03 eV)

- B-O: O[B]C(CO)C1(CCCOB(O)C2NCCS2)CCCCC1 + [OH] (hydroxyl radical) | 6.544
- B-O: OCC(B(O)O)C1(CCCO[B]C2NCCS2)CCCCC1 + [OH] (hydroxyl radical) | 6.366
- B-O: [O]CCCC1(C(CO)B(O)O)CCCCC1 + O[B]C1NCCS1 | 5.975
- O-H: [O]B(O)C(CO)C1(CCCOB(O)C2NCCS2)CCCCC1 + [H] (hydrogen atom) | 4.964
- O-H: [O]B(OCCCC1(C(CO)B(O)O)CCCCC1)C1NCCS1 + [H] (hydrogen atom) | 4.889
- O-H: [O]CC(B(O)O)C1(CCCOB(O)C2NCCS2)CCCCC1 + [H] (hydrogen atom) | 4.678
- C-B: OC[CH]C1(CCCOB(O)C2NCCS2)CCCCC1 + O[B]O | 4.414
- C-B: O[B]OCCCC1(C(CO)B(O)O)CCCCC1 + [CH]1NCCS1 | 4.339
- C-H: OCC(B(O)O)C1(CCCOB(O)C2NCCS2)[CH]CCCC1 + [H] (hydrogen atom) | 4.305
- C-H: OCC(B(O)O)C1(C[CH]COB(O)C2NCCS2)CCCCC1 + [H] (hydrogen atom) | 4.293
- C-H: OCC(B(O)O)C1(CCCOB(O)C2NCCS2)CC[CH]CC1 + [H] (hydrogen atom) | 4.290
- C-H: OCC(B(O)O)C1(CCCOB(O)C2NCCS2)C[CH]CCC1 + [H] (hydrogen atom) | 4.232
- C-H: OCC(B(O)O)C1([CH]CCOB(O)C2NCCS2)CCCCC1 + [H] (hydrogen atom) | 4.199
- C-H: OCC(B(O)O)C1(CC[CH]OB(O)C2NCCS2)CCCCC1 + [H] (hydrogen atom) | 4.186
- N-H: OCC(B(O)O)C1(CCCOB(O)C2[N]CCS2)CCCCC1 + [H] (hydrogen atom) | 4.117
- C-O: [OH] (hydroxyl radical) + [CH2]C(B(O)O)C1(CCCOB(O)C2NCCS2)CCCCC1 | 4.072
- C-H: OCC(B(O)O)C1(CCCOB(O)C2N[CH]CS2)CCCCC1 + [H] (hydrogen atom) | 4.058
- C-H: OC[C](B(O)O)C1(CCCOB(O)C2NCCS2)CCCCC1 + [H] (hydrogen atom) | 4.027
- C-H: OCC(B(O)O)C1(CCCOB(O)C2NC[CH]S2)CCCCC1 + [H] (hydrogen atom) | 4.025
- C-H: O[CH]C(B(O)O)C1(CCCOB(O)C2NCCS2)CCCCC1 + [H] (hydrogen atom) | 4.017
- C-C: [CH2]CC1(C(CO)B(O)O)CCCCC1 + [CH2]OB(O)C1NCCS1 | 3.941
- C-O: [CH2]CCC1(C(CO)B(O)O)CCCCC1 + [O]B(O)C1NCCS1 | 3.834
- C-C: OCC(B(O)O)[C]1CCCCC1 + [CH2]CCOB(O)C1NCCS1 | 3.653
- C-C: [CH2]O + OB(O)[CH]C1(CCCOB(O)C2NCCS2)CCCCC1 | 3.414
- C-H: OCC(B(O)O)C1(CCCOB(O)[C]2NCCS2)CCCCC1 + [H] (hydrogen atom) | 3.407
- C-C: OC[CH]B(O)O + OB(OCCC[C]1CCCCC1)C1NCCS1 | 3.356